Calculated effects of one substituent (isolated molecules, 298.15 K, ±0.5 kcal/mol):

Bond dissociation enthalpy:

substituent,molecule,product,bond dissociation enthalpy (kcal/mol)
2-thienyl,OC(O)(Cc1cccs1)c1ccncc1,[O]C(O)(Cc1cccs1)c1ccncc1 + [H],107.1
phenyl,OC(O)(Cc1ccccc1)c1ccncc1,[O]C(O)(Cc1ccccc1)c1ccncc1 + [H],107.7
H,CC(O)(O)c1ccncc1,CC([O])(O)c1ccncc1 + [H],107.7
benzyl,OC(O)(CCc1ccccc1)c1ccncc1,[O]C(O)(CCc1ccccc1)c1ccncc1 + [H],107.7
2-hydroxyethyl,OCCCC(O)(O)c1ccncc1,[O]C(O)(CCCO)c1ccncc1 + [H],108.5
carboxymethyl,O=C(O)CCC(O)(O)c1ccncc1,[O]C(O)(CCC(=O)O)c1ccncc1 + [H],109.5
chloro,OC(O)(CCl)c1ccncc1,[O]C(O)(CCl)c1ccncc1 + [H],109.7

substituent,molecule,product,bond dissociation enthalpy (kcal/mol)
tert-butyl,CC(=O)Nc1ccc(C(C)(C)C)[nH]1,CC(=O)Nc1[c]cc(C(C)(C)C)[nH]1 + [H],119.8
isopropyl,CC(=O)Nc1ccc(C(C)C)[nH]1,CC(=O)Nc1[c]cc(C(C)C)[nH]1 + [H],119.8
mercapto,CC(=O)Nc1ccc(S)[nH]1,CC(=O)Nc1[c]cc(S)[nH]1 + [H],119.8
ethyl,CCc1ccc(NC(C)=O)[nH]1,CCc1c[c]c(NC(C)=O)[nH]1 + [H],119.8
H,CC(=O)Nc1ccc[nH]1,CC(=O)Nc1[c]cc[nH]1 + [H],119.9
formyl,CC(=O)Nc1ccc(C=O)[nH]1,CC(=O)Nc1[c]cc(C=O)[nH]1 + [H],120.0
chloro,CC(=O)Nc1ccc(Cl)[nH]1,CC(=O)Nc1[c]cc(Cl)[nH]1 + [H],120.1
carboxy,CC(=O)Nc1ccc(C(=O)O)[nH]1,CC(=O)Nc1[c]cc(C(=O)O)[nH]1 + [H],120.1

Proton affinity:

substituent,molecule,product,proton affinity (kcal/mol)
hydroxy,O=C(CO)CC(O)S,OCC(=[OH+])CC(O)S,199.5
bromo,O=C(CBr)CC(O)S,OC(S)CC(=[OH+])CBr,199.6
H,CC(=O)CC(O)S,CC(=[OH+])CC(O)S,204.2
methoxy,COCC(=O)CC(O)S,COCC(=[OH+])CC(O)S,204.3
4-pyridyl,O=C(Cc1ccncc1)CC(O)S,OC(S)CC(=[OH+])Cc1ccncc1,204.4
methoxymethyl,COCCC(=O)CC(O)S,COCCC(=[OH+])CC(O)S,209.9